A relaxed molecule, calculated positions (bohr). Atoms in the order of the SMILES, hydrogens last

## CS(=O)(=O)CC(=O)/N=C\CC#N

atom	x (bohr)	y (bohr)	z (bohr)
C1	4.246	-2.374	1.776
S2	1.633	-3.386	-0.019
O3	1.773	-6.064	-0.336
O4	1.404	-1.763	-2.185
C5	-1.024	-2.731	1.953
C6	-1.497	0.090	2.052
O7	-0.234	1.490	3.343
N8	-3.614	0.858	0.689
C9	-3.515	2.318	-1.207
C10	-1.147	3.336	-2.427
C11	-1.593	5.857	-3.462
N12	-2.003	7.843	-4.272
H13	5.872	-2.561	0.533
H14	3.963	-0.419	2.336
H15	4.440	-3.601	3.409
H16	-2.582	-3.752	1.081
H17	-0.641	-3.473	3.832
H18	-5.298	2.866	-2.064
H19	0.404	3.396	-1.081
H20	-0.587	2.063	-3.952

N8=C9 Z: C6 and C10 on the same side